## Conformers, computed (isolated molecules, atoms numbered as in the SMILES, hydrogens last, from a machine-learned potential, ±0.004 eV)

### N/C(=N\OC(=O)Nc1cccs1)c1ccccc1Cl

conformer: shape, relative energy (eV)
1: H20-N1-C2-N3 -163°; C2-N3-O4-C5 177°; N3-O4-C5-O6 -180°; O4-C5-N7-C8 180°; C5-N7-C8-C9 -180°, 0.000
2: H20-N1-C2-N3 -163°; C2-N3-O4-C5 175°; N3-O4-C5-O6 179°; O4-C5-N7-C8 179°; C5-N7-C8-C9 0°, 0.029
3: H20-N1-C2-N3 -13°; C2-N3-O4-C5 166°; N3-O4-C5-O6 178°; O4-C5-N7-C8 -179°; C5-N7-C8-C9 179°, 0.039
4: H20-N1-C2-N3 -13°; C2-N3-O4-C5 165°; N3-O4-C5-O6 178°; O4-C5-N7-C8 -179°; C5-N7-C8-C9 -1°, 0.069

### NC(=O)/C(=C\c1cccnn1)N1CCCC[C@@H](C=O)C1

1: H21-N1-C2-O3 -151°; N1-C2-C4-C5 -72°; C4-C5-C6-C7 -149°; C2-C4-N12-C13 172°; C16-C17-C18-O19 121°; hydrogen bond N1-H···N11 1.99 Å, 0.000
2: H21-N1-C2-O3 -10°; N1-C2-C4-C5 -60°; C4-C5-C6-C7 -34°; C2-C4-N12-C13 173°; C16-C17-C18-O19 3°, 0.055
3: H21-N1-C2-O3 152°; N1-C2-C4-C5 68°; C4-C5-C6-C7 146°; C2-C4-N12-C13 167°; C16-C17-C18-O19 5°; hydrogen bond N1-H···N11 1.95 Å, 0.112
4: H21-N1-C2-O3 171°; N1-C2-C4-C5 72°; C4-C5-C6-C7 29°; C2-C4-N12-C13 3°; C16-C17-C18-O19 122°, 0.116
5: H21-N1-C2-O3 170°; N1-C2-C4-C5 79°; C4-C5-C6-C7 34°; C2-C4-N12-C13 -28°; C16-C17-C18-O19 -128°, 0.224

### NC(=O)/C(=N/C1(C(F)(F)F)CCCC1)c1cncnn1

1: H21-N1-C2-O3 1°; N1-C2-C4-N5 4°; C4-N5-C6-C7 -158°; N5-C6-C7-F8 -57°; C2-C4-C15-C16 -54°, 0.000
2: H21-N1-C2-O3 -2°; N1-C2-C4-N5 1°; C4-N5-C6-C7 -165°; N5-C6-C7-F8 -60°; C2-C4-C15-C16 -50°, 0.030
3: H21-N1-C2-O3 -179°; N1-C2-C4-N5 -3°; C4-N5-C6-C7 63°; N5-C6-C7-F8 177°; C2-C4-C15-C16 57°, 0.148
4: H21-N1-C2-O3 -175°; N1-C2-C4-N5 -7°; C4-N5-C6-C7 54°; N5-C6-C7-F8 43°; C2-C4-C15-C16 61°, 0.167

### NC(=O)/C(=N\C1(C(F)(F)F)CCCC1)c1cncnn1

1: H21-N1-C2-O3 159°; N1-C2-C4-N5 -133°; C4-N5-C6-C7 160°; N5-C6-C7-F8 58°; C2-C4-C15-C16 148°; hydrogen bond N1-H···N20 2.05 Å, 0.000
2: H21-N1-C2-O3 8°; N1-C2-C4-N5 -135°; C4-N5-C6-C7 166°; N5-C6-C7-F8 61°; C2-C4-C15-C16 148°; hydrogen bond N1-H···N20 2.04 Å, 0.030
3: H21-N1-C2-O3 175°; N1-C2-C4-N5 -82°; C4-N5-C6-C7 101°; N5-C6-C7-F8 179°; C2-C4-C15-C16 159°, 0.166

### NC(=O)/C(=N/O)[C@@]1(OC(F)(F)F)C[C@@H](Br)[C@H](B(O)O)C1

1: H21-N1-C2-O3 -166°; N1-C2-C4-N5 -34°; C4-N5-O6-H23 178°; C2-C4-C7-O8 124°; C4-C7-O8-C9 -71°, 0.000
2: H21-N1-C2-O3 -11°; N1-C2-C4-N5 -43°; C4-N5-O6-H23 177°; C2-C4-C7-O8 -17°; C4-C7-O8-C9 -72°, 0.107
3: H21-N1-C2-O3 166°; N1-C2-C4-N5 45°; C4-N5-O6-H23 -178°; C2-C4-C7-O8 17°; C4-C7-O8-C9 75°, 0.181

### NC(=O)/C(=N/O)[C@]1(OC(F)(F)F)C[C@@H](Br)[C@H](B(O)O)C1

1: H21-N1-C2-O3 -7°; N1-C2-C4-N5 -38°; C4-N5-O6-H23 179°; C2-C4-C7-O8 -116°; C4-C7-O8-C9 76°; hydrogen bond O19-H···O3 1.74 Å, 0.000
2: H21-N1-C2-O3 168°; N1-C2-C4-N5 39°; C4-N5-O6-H23 -179°; C2-C4-C7-O8 142°; C4-C7-O8-C9 -62°, 0.066
3: H21-N1-C2-O3 -173°; N1-C2-C4-N5 -4°; C4-N5-O6-H23 179°; C2-C4-C7-O8 68°; C4-C7-O8-C9 45°, 0.103
4: H21-N1-C2-O3 -10°; N1-C2-C4-N5 -35°; C4-N5-O6-H23 178°; C2-C4-C7-O8 -133°; C4-C7-O8-C9 74°, 0.206
5: H21-N1-C2-O3 -8°; N1-C2-C4-N5 -16°; C4-N5-O6-H23 180°; C2-C4-C7-O8 -118°; C4-C7-O8-C9 74°, 0.244